**Conformers of COCC(=O)C[C@@H](O)NC(C)=O (calculated, isolated molecules, atoms numbered as in the SMILES, hydrogens last, from a machine-learned potential, ±0.1 kcal/mol)**

| conformer | shape | relative energy (kcal/mol) |
| --- | --- | --- |
| 1 | C1-O2-C3-C4 76°; O2-C3-C4-O5 -1°; C3-C4-C6-C7 107°; C4-C6-C7-O8 -61°; C6-C7-O8-H21 -177°; hydrogen bond O8-H···O12 2.14 Å; hydrogen bond N9-H···O5 2.14 Å | 0.00 |
| 2 | C1-O2-C3-C4 175°; O2-C3-C4-O5 -1°; C3-C4-C6-C7 104°; C4-C6-C7-O8 -63°; C6-C7-O8-H21 -178°; hydrogen bond O8-H···O12 2.12 Å; hydrogen bond N9-H···O5 2.13 Å | 1.39 |
| 3 | C1-O2-C3-C4 76°; O2-C3-C4-O5 -2°; C3-C4-C6-C7 -115°; C4-C6-C7-O8 -179°; C6-C7-O8-H21 178°; hydrogen bond O8-H···O12 2.02 Å; hydrogen bond N9-H···O5 2.11 Å | 2.13 |
| 4 | C1-O2-C3-C4 -77°; O2-C3-C4-O5 151°; C3-C4-C6-C7 -155°; C4-C6-C7-O8 -178°; C6-C7-O8-H21 176°; hydrogen bond O8-H···O12 1.94 Å; hydrogen bond N9-H···O5 2.09 Å | 2.67 |
| 5 | C1-O2-C3-C4 77°; O2-C3-C4-O5 -7°; C3-C4-C6-C7 157°; C4-C6-C7-O8 65°; C6-C7-O8-H21 -56°; hydrogen bond O8-H···O5 2.01 Å | 3.54 |